Computed reaction enthalpies from bond strengths (gas phase, 298.15 K, bond dissociation enthalpies in kcal/mol, ±0.6 kcal/mol):

C=CC(COC)NC=Cc1ccncc1 + ClCl -> Cl + C=CC(COCCl)NC=Cc1ccncc1; broken H-C in C=CC(COC)NC=Cc1ccncc1 96.9, Cl-Cl in ClCl 57.8; formed H-Cl in Cl 103.0, C-Cl in C=CC(COCCl)NC=Cc1ccncc1 83.3; ΔH 154.7 - 186.3 = -31.6 kcal/mol